Conformers (computed, isolated molecules, atoms numbered as in the SMILES, hydrogens last, from a machine-learned potential, ±0.1 kcal/mol)

**C[Si](C)(C)CC(=O)OC(=O)CCl**

conformer: shape, ΔE (kcal/mol)
1: C1-Si2-C5-C6 57°; Si2-C5-C6-O7 -95°; C5-C6-O8-C9 -174°; C6-O8-C9-O10 -142°; O8-C9-C11-Cl12 45°, 0.00
2: C1-Si2-C5-C6 -81°; Si2-C5-C6-O7 -100°; C5-C6-O8-C9 167°; C6-O8-C9-O10 140°; O8-C9-C11-Cl12 -40°, 0.43
3: C1-Si2-C5-C6 -59°; Si2-C5-C6-O7 -85°; C5-C6-O8-C9 71°; C6-O8-C9-O10 8°; O8-C9-C11-Cl12 78°, 1.23
4: C1-Si2-C5-C6 -179°; Si2-C5-C6-O7 -87°; C5-C6-O8-C9 -169°; C6-O8-C9-O10 96°; O8-C9-C11-Cl12 -176°, 1.39
5: C1-Si2-C5-C6 -64°; Si2-C5-C6-O7 88°; C5-C6-O8-C9 168°; C6-O8-C9-O10 150°; O8-C9-C11-Cl12 -153°, 1.76

**COC(=O)[C@@H](CN)CO**

1: C1-O2-C3-O4 5°; O2-C3-C5-C6 63°; C3-C5-C6-N7 48°; C5-C6-N7-H16 66°; C3-C5-C8-O9 -62°; hydrogen bond N7-H···O9 2.27 Å; hydrogen bond O9-H···O4 2.09 Å, 0.00
2: C1-O2-C3-O4 -1°; O2-C3-C5-C6 157°; C3-C5-C6-N7 -178°; C5-C6-N7-H16 73°; C3-C5-C8-O9 170°; hydrogen bond O9-H···N7 1.97 Å, 1.06
3: C1-O2-C3-O4 0°; O2-C3-C5-C6 61°; C3-C5-C6-N7 53°; C5-C6-N7-H16 48°; C3-C5-C8-O9 -62°; hydrogen bond N7-H···O9 2.30 Å; hydrogen bond O9-H···O4 2.12 Å, 1.17
4: C1-O2-C3-O4 1°; O2-C3-C5-C6 76°; C3-C5-C6-N7 -168°; C5-C6-N7-H16 81°; C3-C5-C8-O9 -63°; hydrogen bond O9-H···O4 2.07 Å, 1.81
5: C1-O2-C3-O4 0°; O2-C3-C5-C6 -81°; C3-C5-C6-N7 -174°; C5-C6-N7-H16 73°; C3-C5-C8-O9 165°; hydrogen bond O9-H···N7 2.01 Å, 2.09

**NCC(=O)SCc1ccc(F)cc1**

1: H14-N1-C2-C3 54°; N1-C2-C3-O4 -11°; C2-C3-S5-C6 175°; C3-S5-C6-C7 -87°; S5-C6-C7-C8 -86°, 0.00
2: H14-N1-C2-C3 66°; N1-C2-C3-O4 22°; C2-C3-S5-C6 -173°; C3-S5-C6-C7 86°; S5-C6-C7-C8 83°, 0.01
3: H14-N1-C2-C3 62°; N1-C2-C3-O4 11°; C2-C3-S5-C6 -174°; C3-S5-C6-C7 82°; S5-C6-C7-C8 77°, 0.03
4: H14-N1-C2-C3 -59°; N1-C2-C3-O4 -1°; C2-C3-S5-C6 -180°; C3-S5-C6-C7 -180°; S5-C6-C7-C8 -91°, 1.02
5: H14-N1-C2-C3 -52°; N1-C2-C3-O4 13°; C2-C3-S5-C6 -178°; C3-S5-C6-C7 -173°; S5-C6-C7-C8 -98°, 1.05

**COC(=O)[C@@]1(Br)CCCN(C(N)=O)[C@@H]1OC**

1: C1-O2-C3-O4 -2°; O2-C3-C5-Br6 -86°; C9-N10-C11-N12 174°; N10-C11-N12-H26 -171°; N10-C14-O15-C16 69°; hydrogen bond N12-H···O4 2.14 Å, 0.00
2: C1-O2-C3-O4 2°; O2-C3-C5-Br6 83°; C9-N10-C11-N12 178°; N10-C11-N12-H26 -169°; N10-C14-O15-C16 68°, 1.74
3: C1-O2-C3-O4 1°; O2-C3-C5-Br6 79°; C9-N10-C11-N12 20°; N10-C11-N12-H26 168°; N10-C14-O15-C16 74°, 3.23
4: C1-O2-C3-O4 0°; O2-C3-C5-Br6 78°; C9-N10-C11-N12 8°; N10-C11-N12-H26 -35°; N10-C14-O15-C16 74°, 3.56
5: C1-O2-C3-O4 -2°; O2-C3-C5-Br6 -73°; C9-N10-C11-N12 179°; N10-C11-N12-H26 -170°; N10-C14-O15-C16 70°; hydrogen bond N12-H···O4 2.13 Å, 6.10

**CC(=O)[C@@]1(Br)CCSCC[C@@H]1C(N)=O**

1: C1-C2-C4-Br5 -12°; C10-C11-C12-N13 83°; C11-C12-N13-H27 22°, 0.00
2: C1-C2-C4-Br5 -15°; C10-C11-C12-N13 63°; C11-C12-N13-H27 171°, 1.90
3: C1-C2-C4-Br5 177°; C10-C11-C12-N13 -82°; C11-C12-N13-H27 -178°, 2.35
4: C1-C2-C4-Br5 87°; C10-C11-C12-N13 116°; C11-C12-N13-H27 174°, 2.86

**CC(=O)[C@@]1(Br)CCSCC[C@H]1C(N)=O**

1: C1-C2-C4-Br5 2°; C10-C11-C12-N13 -95°; C11-C12-N13-H27 -178°, 0.00
2: C1-C2-C4-Br5 69°; C10-C11-C12-N13 28°; C11-C12-N13-H27 23°, 0.14
3: C1-C2-C4-Br5 -72°; C10-C11-C12-N13 -98°; C11-C12-N13-H27 -174°, 1.32
4: C1-C2-C4-Br5 0°; C10-C11-C12-N13 -86°; C11-C12-N13-H27 -17°, 1.60
5: C1-C2-C4-Br5 -44°; C10-C11-C12-N13 69°; C11-C12-N13-H27 -174°; hydrogen bond N13-H···O3 1.97 Å, 3.15